# Isomers of C11H21NOS (computed, isolated molecules, 298.15 K, ±1 kJ/mol)

isomer: ΔH relative to the lowest isomer listed (kJ/mol)
- CC(C)[C@H]1CC[C@H]2COCS[C@@H]2NC1: 0
- CC(C)[C@H]1CC[C@H]2COCS[C@H]2NC1: 9
- CC(C)[C@H]1CC[C@@H]2COCS[C@@H]2NC1: 13
- CC(C)[C@H]1CC[C@@H]2COCS[C@H]2NC1: 15